# Bond lengths and angles (calculated, gas phase, atoms numbered as in the SMILES, hydrogens last)

## C[Si](C)(CNC(=O)Nc1nccnn1)c1cccc(C(=O)O)c1

bond: length (Å)
- C1-Si2: 1.864
- Si2-C3: 1.865
- Si2-C4: 1.897
- C4-N5: 1.460
- N5-C6: 1.348
- C6=O7: 1.218
- C6-N8: 1.412
- N8-C9: 1.371
- C9:N10: 1.349
- N10:C11: 1.313
- C11:C12: 1.401
- C12:N13: 1.320
- N13:N14: 1.332
- Si2-C15: 1.876
- C15:C16: 1.402
- C16:C17: 1.392
- C17:C18: 1.388
- C18:C19: 1.394
- C19-C20: 1.481
- C20=O21: 1.208
- C20-O22: 1.348
- C19:C23: 1.395
- N14:C9: 1.334
- C23:C15: 1.399

angle: value (degrees)
- C1-Si2-C3: 111.4
- C1-Si2-C4: 110.0
- C1-Si2-C15: 111.9
- C3-Si2-C4: 109.2
- C3-Si2-C15: 108.8
- C4-Si2-C15: 105.3
- Si2-C4-N5: 110.3
- C4-N5-C6: 118.8
- N5-C6-O7: 125.6
- N5-C6-N8: 116.3
- O7-C6-N8: 118.1
- C6-N8-C9: 129.0
- N8-C9-N10: 114.6
- N8-C9-N14: 119.4

## FC(F)(F)[C@H]1C[C@H]2CCC[C@@H]21

bond: length (Å)
- F1-C2: 1.341
- C2-F3: 1.340
- C2-F4: 1.340
- C2-C5: 1.497
- C5-C6: 1.563
- C6-C7: 1.550
- C7-C8: 1.514
- C8-C9: 1.575
- C9-C10: 1.575
- C10-C11: 1.513
- C11-C5: 1.546
- C11-C7: 1.511

angle: value (degrees)
- F1-C2-F3: 106.9
- F1-C2-F4: 107.1
- F1-C2-C5: 111.5
- F3-C2-F4: 106.9
- F3-C2-C5: 112.5
- F4-C2-C5: 111.6
- C2-C5-C6: 118.6
- C2-C5-C11: 118.7
- C6-C5-C11: 86.2
- C5-C6-C7: 85.2
- C6-C7-C8: 138.9
- C6-C7-C11: 87.9
- C8-C7-C11: 102.7
- C7-C8-C9: 100.0

## FC(F)(F)[C@H]1C[C@@H]2CCC[C@H]21

bond: length (Å)
- F1-C2: 1.341
- C2-F3: 1.342
- C2-F4: 1.341
- C2-C5: 1.500
- C5-C6: 1.568
- C6-C7: 1.552
- C7-C8: 1.514
- C8-C9: 1.576
- C9-C10: 1.576
- C10-C11: 1.514
- C11-C5: 1.556
- C11-C7: 1.510

angle: value (degrees)
- F1-C2-F3: 107.1
- F1-C2-F4: 106.7
- F1-C2-C5: 110.8
- F3-C2-F4: 106.6
- F3-C2-C5: 111.0
- F4-C2-C5: 114.3
- C2-C5-C6: 115.5
- C2-C5-C11: 117.5
- C6-C5-C11: 86.1
- C5-C6-C7: 87.0
- C6-C7-C8: 138.9
- C6-C7-C11: 88.2
- C8-C7-C11: 102.2
- C7-C8-C9: 99.6

## FC(F)(F)[C@H]1C[C@@H]2CCC[C@@H]21

bond: length (Å)
- F1-C2: 1.341
- C2-F3: 1.342
- C2-F4: 1.341
- C2-C5: 1.496
- C5-C6: 1.545
- C6-C7: 1.548
- C7-C8: 1.527
- C8-C9: 1.531
- C9-C10: 1.531
- C10-C11: 1.525
- C11-C5: 1.548
- C11-C7: 1.565

angle: value (degrees)
- F1-C2-F3: 106.8
- F1-C2-F4: 107.1
- F1-C2-C5: 111.8
- F3-C2-F4: 106.8
- F3-C2-C5: 112.3
- F4-C2-C5: 111.6
- C2-C5-C6: 114.9
- C2-C5-C11: 114.7
- C6-C5-C11: 90.5
- C5-C6-C7: 90.2
- C6-C7-C8: 115.1
- C6-C7-C11: 89.8
- C8-C7-C11: 105.6
- C7-C8-C9: 104.3

## C=C[C@H](C[C@@H](C=C)N(C)C)C(C)C

bond: length (Å)
- C1=C2: 1.333
- C2-C3: 1.500
- C3-C4: 1.533
- C4-C5: 1.528
- C5-C6: 1.506
- C6=C7: 1.332
- C5-N8: 1.470
- N8-C9: 1.453
- N8-C10: 1.452
- C3-C11: 1.543
- C11-C12: 1.525
- C11-C13: 1.524

angle: value (degrees)
- C1-C2-C3: 124.5
- C2-C3-C4: 110.5
- C2-C3-C11: 112.5
- C4-C3-C11: 111.4
- C3-C4-C5: 112.9
- C4-C5-C6: 111.0
- C4-C5-N8: 110.7
- C6-C5-N8: 113.9
- C5-C6-C7: 124.0
- C5-N8-C9: 114.3
- C5-N8-C10: 111.5
- C9-N8-C10: 110.0
- C3-C11-C12: 113.4
- C3-C11-C13: 111.0

## C=C[C@@H](C[C@@H](C=C)C(C)C)N(C)C

bond: length (Å)
- C1=C2: 1.332
- C2-C3: 1.506
- C3-C4: 1.531
- C4-C5: 1.526
- C5-C6: 1.505
- C6=C7: 1.334
- C5-C8: 1.546
- C8-C9: 1.524
- C8-C10: 1.525
- C3-N11: 1.469
- N11-C12: 1.452
- N11-C13: 1.451

angle: value (degrees)
- C1-C2-C3: 123.8
- C2-C3-C4: 109.9
- C2-C3-N11: 114.0
- C4-C3-N11: 111.5
- C3-C4-C5: 114.2
- C4-C5-C6: 113.8
- C4-C5-C8: 111.3
- C6-C5-C8: 111.6
- C5-C6-C7: 127.0
- C5-C8-C9: 113.0
- C5-C8-C10: 111.7
- C9-C8-C10: 110.3
- C3-N11-C12: 114.4
- C3-N11-C13: 111.6